Isomers (calculated, isolated molecules, 298.15 K)

**C9H17N (±1.9 kJ/mol)**

isomer: ΔH relative to the lowest isomer listed (kJ/mol)
- C=CCN(C)C1CCCC1: 45
- CC/C=C/C=N/C(C)(C)C: 4
- C[C@H]1C=CCC[C@@H]1N(C)C: 16
- C=CC[C@H]1CC[C@@H](CN)C1: 0
- N[C@H]1CC[C@@H](C2CCC2)C1: 10

**C12H10FNO2 (±3 kJ/mol)**

- N#CC[C@H]1COC(=O)[C@@H]1c1ccc(F)cc1: 0
- O=N[C@H](Cc1ccco1)c1ccc(F)cc1: 284

**C8H14O3 (±0.9 kJ/mol)**

- C=C(C)C[C@H](O)[C@@H](O)C(C)=O: 0
- C=C(C)C[C@H](O)[C@H](O)C(C)=O: 2

**C2H2N4O2 (±1.5 kJ/mol)**

- O=CNc1nnno1: 0
- O=[N+]([O-])c1ncn[nH]1: 139
- NC(=O)c1nnon1: 29